Bonds broken and formed (computed, gas phase, 298.15 K, bond dissociation enthalpies in kJ/mol, from a machine-learned potential, ±3 kJ/mol):

O=C(O)c1cc(-c2ccccc2)cc(Br)n1 + Cl (hydrogen chloride) -> O=C(O)c1cc(-c2ccc(Cl)cc2)cc(Br)n1 + [H][H] (hydrogen); broken C-H in O=C(O)c1cc(-c2ccccc2)cc(Br)n1 473.9, Cl-H in Cl (hydrogen chloride) 431.1; formed C-Cl in O=C(O)c1cc(-c2ccc(Cl)cc2)cc(Br)n1 405.3, H-H in [H][H] (hydrogen) 435.4; ΔH 905.0 - 840.7 = 64.3 kJ/mol